**Reaction enthalpies from bond strengths, calculated (isolated molecules, 298.15 K, bond dissociation enthalpies in kJ/mol, machine-learned potential, ±2 kJ/mol)**

N#Cc1ccnc(N)n1 + ClCl (chlorine) -> N#Cc1ccnc(Cl)n1 + NCl; broken C-N in N#Cc1ccnc(N)n1 474.7, Cl-Cl in ClCl (chlorine) 242.0; formed C-Cl in N#Cc1ccnc(Cl)n1 390.0, N-Cl in NCl 256.4; ΔH 716.7 - 646.4 = 70.3 kJ/mol